# Conformers, calculated (gas phase, atoms numbered as in the SMILES, hydrogens last, machine-learned potential, ±0.4 kJ/mol)

## C#CCCNC(=O)[C@@H](N)Br

conformer,shape,energy above the lowest (kJ/mol)
1,C2-C3-C4-N5 -62°; C3-C4-N5-C6 -83°; C4-N5-C6-O7 -12°; N5-C6-C8-N9 156°; C6-C8-N9-H18 170°,0.00
2,C2-C3-C4-N5 57°; C3-C4-N5-C6 157°; C4-N5-C6-O7 -10°; N5-C6-C8-N9 157°; C6-C8-N9-H18 39°,2.62
3,C2-C3-C4-N5 62°; C3-C4-N5-C6 85°; C4-N5-C6-O7 -1°; N5-C6-C8-N9 154°; C6-C8-N9-H18 169°,2.79
4,C2-C3-C4-N5 -179°; C3-C4-N5-C6 -75°; C4-N5-C6-O7 -11°; N5-C6-C8-N9 157°; C6-C8-N9-H18 39°,3.60
5,C2-C3-C4-N5 60°; C3-C4-N5-C6 79°; C4-N5-C6-O7 7°; N5-C6-C8-N9 19°; C6-C8-N9-H18 72°,11.46

## CC(=O)O[C@@H](O)CN

conformer,shape,energy above the lowest (kJ/mol)
1,C1-C2-O4-C5 179°; C2-O4-C5-O6 65°; O4-C5-O6-H13 -69°; O4-C5-C7-N8 -64°; C5-C7-N8-H16 -56°; hydrogen bond O6-H···O3 2.13 Å,0.00
2,C1-C2-O4-C5 179°; C2-O4-C5-O6 65°; O4-C5-O6-H13 -73°; O4-C5-C7-N8 175°; C5-C7-N8-H16 64°; hydrogen bond O6-H···O3 2.17 Å,1.32
3,C1-C2-O4-C5 179°; C2-O4-C5-O6 65°; O4-C5-O6-H13 -71°; O4-C5-C7-N8 178°; C5-C7-N8-H16 -64°; hydrogen bond O6-H···O3 2.15 Å,1.49
4,C1-C2-O4-C5 -177°; C2-O4-C5-O6 154°; O4-C5-O6-H13 84°; O4-C5-C7-N8 -69°; C5-C7-N8-H16 79°; hydrogen bond O6-H···N8 2.10 Å,4.58
5,C1-C2-O4-C5 179°; C2-O4-C5-O6 64°; O4-C5-O6-H13 -68°; O4-C5-C7-N8 -65°; C5-C7-N8-H16 -177°; hydrogen bond O6-H···O3 2.09 Å,8.19

## O=C(NC1CCCCCC1)[C@@]12CCCC[C@@H]1CSC2

conformer,shape,energy above the lowest (kJ/mol)
1,O1-C2-N3-C4 -4°; C2-N3-C4-C5 156°; O1-C2-C11-C12 -135°; C2 on C11 axial; C19 on C11 equatorial; C17 on C16 axial,0.00
2,O1-C2-N3-C4 -5°; C2-N3-C4-C5 -77°; O1-C2-C11-C12 -105°; C2 on C11 equatorial; C19 on C11 axial; C17 on C16 equatorial,0.97
3,O1-C2-N3-C4 5°; C2-N3-C4-C5 -156°; O1-C2-C11-C12 35°; C2 on C11 axial; C19 on C11 equatorial; C17 on C16 axial,4.35
4,O1-C2-N3-C4 6°; C2-N3-C4-C5 -155°; O1-C2-C11-C12 76°; C2 on C11 equatorial; C19 on C11 axial; C17 on C16 equatorial,4.98

## O=C(NC1CCCCCC1)[C@@]12CCCC[C@H]1CSC2

conformer,shape,energy above the lowest (kJ/mol)
1,O1-C2-N3-C4 6°; C2-N3-C4-C5 -157°; O1-C2-C11-C12 -12°; C2 on C11 axial; C19 on C11 equatorial; C17 on C16 equatorial,0.00
2,O1-C2-N3-C4 -1°; C2-N3-C4-C5 -86°; O1-C2-C11-C12 -35°; C2 on C11 axial; C19 on C11 equatorial; C17 on C16 equatorial,1.78
3,O1-C2-N3-C4 1°; C2-N3-C4-C5 -157°; O1-C2-C11-C12 -116°; C2 on C11 axial; C19 on C11 equatorial; C17 on C16 equatorial,2.89
4,O1-C2-N3-C4 5°; C2-N3-C4-C5 -159°; O1-C2-C11-C12 -12°; C2 on C11 axial; C19 on C11 equatorial; C17 on C16 equatorial,12.45